## Calculated effects of one substituent (isolated molecules, 298.15 K, ±2 kJ/mol)

### Bond dissociation enthalpy

substituent	molecule	product	bond dissociation enthalpy (kJ/mol)
methoxy	COC(N)C(=O)NCC1CC1	COC(N)C([NH])=O + [CH2]C1CC1	403.8
dimethylamino	CN(C)C(N)C(=O)NCC1CC1	CN(C)C(N)C([NH])=O + [CH2]C1CC1	403.5
carbamoyl	NC(=O)C(N)C(=O)NCC1CC1	[NH]C(=O)C(N)C(N)=O + [CH2]C1CC1	403.3
carboxy	NC(C(=O)O)C(=O)NCC1CC1	[NH]C(=O)C(N)C(=O)O + [CH2]C1CC1	407.5
amino	NC(N)C(=O)NCC1CC1	[NH]C(=O)C(N)N + [CH2]C1CC1	406.4
methylsulfonyl	CS(=O)(=O)C(N)C(=O)NCC1CC1	CS(=O)(=O)C(N)C([NH])=O + [CH2]C1CC1	406.4
nitro	NC(C(=O)NCC1CC1)[N+](=O)[O-]	[NH]C(=O)C(N)[N+](=O)[O-] + [CH2]C1CC1	407.7
4-nitrophenyl	NC(C(=O)NCC1CC1)c1ccc([N+](=O)[O-])cc1	[NH]C(=O)C(N)c1ccc([N+](=O)[O-])cc1 + [CH2]C1CC1	403.2
4-methoxyphenyl	COc1ccc(C(N)C(=O)NCC2CC2)cc1	COc1ccc(C(N)C([NH])=O)cc1 + [CH2]C1CC1	401.3
acetamido	CC(=O)NC(N)C(=O)NCC1CC1	CC(=O)NC(N)C([NH])=O + [CH2]C1CC1	410.6
bromo	NC(Br)C(=O)NCC1CC1	[NH]C(=O)C(N)Br + [CH2]C1CC1	395.9
cyano	N#CC(N)C(=O)NCC1CC1	N#CC(N)C([NH])=O + [CH2]C1CC1	404.9
mercapto	NC(S)C(=O)NCC1CC1	[NH]C(=O)C(N)S + [CH2]C1CC1	404.3
chloro	NC(Cl)C(=O)NCC1CC1	[NH]C(=O)C(N)Cl + [CH2]C1CC1	399.2
formyl	NC(C=O)C(=O)NCC1CC1	[NH]C(=O)C(N)C=O + [CH2]C1CC1	415.2
ethyl	CCC(N)C(=O)NCC1CC1	CCC(N)C([NH])=O + [CH2]C1CC1	398.5
acetyl	CC(=O)C(N)C(=O)NCC1CC1	CC(=O)C(N)C([NH])=O + [CH2]C1CC1	406.0
phenyl	NC(C(=O)NCC1CC1)c1ccccc1	[NH]C(=O)C(N)c1ccccc1 + [CH2]C1CC1	397.4
methylthio	CSC(N)C(=O)NCC1CC1	CSC(N)C([NH])=O + [CH2]C1CC1	394.1
trifluoromethyl	NC(C(=O)NCC1CC1)C(F)(F)F	[NH]C(=O)C(N)C(F)(F)F + [CH2]C1CC1	402.7

### Proton affinity

substituent	molecule	product	proton affinity (kJ/mol)
hydroxy	C#Cc1cccnc1O	C#Cc1ccc[nH+]c1O	920.9
methylthio	C#Cc1cccnc1SC	C#Cc1ccc[nH+]c1SC	930.8
nitro	C#Cc1cccnc1[N+](=O)[O-]	C#Cc1ccc[nH+]c1[N+](=O)[O-]	872.6
methoxy	C#Cc1cccnc1OC	C#Cc1ccc[nH+]c1OC	916.7
carbamoyl	C#Cc1cccnc1C(N)=O	C#Cc1ccc[nH+]c1C(N)=O	939.0
cyano	C#Cc1cccnc1C#N	C#Cc1ccc[nH+]c1C#N	871.6
isopropyl	C#Cc1cccnc1C(C)C	C#Cc1ccc[nH+]c1C(C)C	951.1
mercapto	C#Cc1cccnc1S	C#Cc1ccc[nH+]c1S	920.9
acetoxy	C#Cc1cccnc1OC(C)=O	C#Cc1ccc[nH+]c1OC(C)=O	932.4
H	C#Cc1cccnc1 (3-ethynylpyridine)	C#Cc1ccc[nH+]c1	921.7
bromo	C#Cc1cccnc1Br	C#Cc1ccc[nH+]c1Br	904.4
acetyl	C#Cc1cccnc1C(C)=O	C#Cc1ccc[nH+]c1C(C)=O	935.3
ethynyl	C#Cc1cccnc1C#C	C#Cc1ccc[nH+]c1C#C	927.6
cyclopropyl	C#Cc1cccnc1C1CC1	C#Cc1ccc[nH+]c1C1CC1	941.4
methylsulfonyl	C#Cc1cccnc1S(C)(=O)=O	C#Cc1ccc[nH+]c1S(C)(=O)=O	909.0
chloro	C#Cc1cccnc1Cl	C#Cc1ccc[nH+]c1Cl	900.1
fluoro	C#Cc1cccnc1F	C#Cc1ccc[nH+]c1F	879.6
ethyl	C#Cc1cccnc1CC	C#Cc1ccc[nH+]c1CC	947.5
carboxy	C#Cc1cccnc1C(=O)O	C#Cc1ccc[nH+]c1C(=O)O	913.9
methyl	C#Cc1cccnc1C	C#Cc1ccc[nH+]c1C	940.4